Calculated vibrations of NS(=O)(=O)[C@@H]1C[C@@H]2CSCC[C@@H]21, C7H13NO2S2 (gas phase, harmonic)

Vibrational wavenumbers, cm⁻¹: 45, 55, 110, 147, 194, 201, 225, 254, 298, 343, 391, 404, 416, 451, 498, 546, 587, 633, 663, 672, 738, 775, 804, 845, 876, 904, 938, 961, 972, 1011, 1038, 1073, 1080, 1090, 1106, 1122, 1157, 1184, 1185, 1234, 1239, 1260, 1268, 1282, 1285, 1306, 1328, 1341, 1380, 1400, 1409, 1478, 1491, 1496, 1512, 1592, 3053, 3057, 3061, 3072, 3076, 3085, 3101, 3105, 3113, 3118, 3143, 3537, 3651
Zero-point energy: 541 kJ/mol
Entropy at 298.15 K (vibrations below 60 cm^-1 counted as 60): 450.4 J/(mol K)
Rotational constants (GHz): 1.768, 0.433, 0.391